**Bond lengths and angles (calculated, gas phase, atoms numbered as in the SMILES, hydrogens last)**

C=C(/C=C\C(=O)OC)CN

bond: length (Å)
C1=C2: 1.343
C2-C3: 1.465
C3=C4: 1.341
C4-C5: 1.480
C5=O6: 1.207
C5-O7: 1.343
O7-C8: 1.429
C2-C9: 1.504
C9-N10: 1.464

angle: value (degrees)
C1-C2-C3: 117.8
C1-C2-C9: 119.9
C3-C2-C9: 122.3
C2-C3-C4: 131.1
C3-C4-C5: 127.8
C4-C5-O6: 126.6
C4-C5-O7: 110.1
O6-C5-O7: 123.2
C5-O7-C8: 114.2
C2-C9-N10: 110.5

O=C(CS)/N=C\S

bond: length (Å)
O1=C2: 1.213
C2-C3: 1.502
C3-S4: 1.815
C2-N5: 1.411
N5=C6: 1.282
C6-S7: 1.742

angle: value (degrees)
O1-C2-C3: 123.1
O1-C2-N5: 123.9
C3-C2-N5: 113.0
C2-C3-S4: 110.3
C2-N5-C6: 117.1
N5-C6-S7: 128.4

COC(=O)[C@H]1CCC[C@H](N(C)C)O1

bond: length (Å)
C1-O2: 1.432
O2-C3: 1.337
C3=O4: 1.205
C3-C5: 1.531
C5-C6: 1.522
C6-C7: 1.524
C7-C8: 1.526
C8-C9: 1.517
C9-N10: 1.427
N10-C11: 1.456
N10-C12: 1.456
C9-O13: 1.442
O13-C5: 1.409

angle: value (degrees)
C1-O2-C3: 114.3
O2-C3-O4: 123.7
O2-C3-C5: 112.0
O4-C3-C5: 124.3
C3-C5-C6: 111.3
C3-C5-O13: 112.5
C6-C5-O13: 112.1
C5-C6-C7: 110.6
C6-C7-C8: 110.0
C7-C8-C9: 109.2
C8-C9-N10: 114.5
C8-C9-O13: 109.6
N10-C9-O13: 109.6
C9-N10-C11: 111.7